Enthalpies of isomers (computed, gas phase, 298.15 K)

C14H18F3N3O2 (±0.3 kcal/mol):

isomer                                                  relative enthalpy (kcal/mol)
C=C[C@@H](O)[C@H]1CNC[C@H]1[C@@H](C)c1ccnnc1OC(F)(F)F   3.7
C=C[C@@H](O)[C@@H]1CNC[C@H]1[C@@H](C)c1ccnnc1OC(F)(F)F  1.7
C=C[C@@H](O)[C@@H]1CNC[C@@H]1[C@H](C)c1ccnnc1OC(F)(F)F  1.6
C=C[C@@H](O)[C@H]1CNC[C@@H]1[C@@H](C)c1ccnnc1OC(F)(F)F  0.0

C8H11NO3 (±0.5 kcal/mol):

isomer                                 relative enthalpy (kcal/mol)
C=CC[C@@H]1CC[C@@H]([N+](=O)[O-])C1=O  74.2
C=C[C@@H](OC)OC(=O)CCC#N               21.4
CC#CCC(=O)OCNC(C)=O                    17.7
CC(=O)O[C@@H]1CCC[C@@H](C#N)O1         0.0

C3H6N2O (±0.3 kcal/mol):

isomer            relative enthalpy (kcal/mol)
N/N=C/[C@@H]1CO1  54.7
COCC=[N+]=[N-]    52.2
O[C@@H]1CCN=N1    27.6
N=C(C=O)CN        15.2
N#CCNCO           13.6
N[C@@H]1CNC1=O    8.4
N=C(N)CC=O        3.6
NCCN=C=O          0.0

C14H14N4O2S (±0.9 kcal/mol):

isomer                                                  relative enthalpy (kcal/mol)
Cc1cc(C(=O)CC#Cc2cccc(NO)c2NN)sn1                       126.1
C=C[C@@H](c1nnon1)c1ccccc1C(=O)N[C@]1(C)CS1             102.7
C[C@@](CC#Cc1ccccc1)(OCC(N)=O)c1nnns1                   88.3
O=C(O)c1cncc2[nH]c(/N=C/[C@@H]3[C@H]4CCCS[C@@H]34)nc12  33.1
NC(=O)n1cnc(NC(=O)c2cccc3c2CCSC3)c1                     0.0

C16H25NO2 (±0.8 kcal/mol):

isomer                                                      relative enthalpy (kcal/mol)
C=CC(=O)[C@@]12CCCC[C@@]1(CN)C[C@H](C(C)=O)CC2              2.6
O=C(N[C@@H]1CC[C@@H]2CC[C@@H]21)[C@H]1C[C@H]2CCCO[C@@H]2C1  0.0

C5H8NOP (±0.4 kcal/mol):

isomer             relative enthalpy (kcal/mol)
C#C[P@@H]CNC(C)=O  48.8
NC[P@@H]c1ccco1    40.1
CC(=O)CC[P@@H]C#N  22.9
CP(C)(=O)/C=C/C#N  0.0

C6H10ClNO (±0.19 kcal/mol):

isomer            relative enthalpy (kcal/mol)
NCCC(=O)/C=C\CCl  1.0
NCCC(=O)/C=C/CCl  0.0

C13H25N3 (±0.3 kcal/mol):

isomer                              relative enthalpy (kcal/mol)
C#CCN1C[C@@H](NCC)CC[C@@]1(C)N(C)C  2.4
C#CCN1C[C@@H](NCC)CC[C@]1(C)N(C)C   0.0